Calculated positions (Å) and forces (eV/Å, ±0.009), a distorted molecule. Atoms in the order of the SMILES, hydrogens last

O=C(O)CC/C(O)=C/C(F)(F)F:

Energy above the relaxed shape: 0.334 eV

atom	x (Å)	y (Å)	z (Å)	Fx (eV/Å)	Fy (eV/Å)	Fz (eV/Å)
O1	0.054	0.108	-2.399	0.693	-0.423	-0.319
C2	-0.964	0.547	-1.965	-1.212	0.283	0.962
O3	-1.554	1.662	-2.448	1.271	0.308	-1.521
C4	-1.794	-0.025	-0.816	0.475	0.062	-0.050
C5	-1.032	-1.044	0.014	2.777	-0.363	-3.473
C6	0.010	-0.404	0.854	0.376	0.016	1.015
O7	-0.603	0.269	1.876	1.602	0.728	0.502
C8	1.346	-0.536	0.665	-1.478	0.461	0.689
C9	2.407	0.065	1.495	0.158	0.627	0.259
F10	1.952	0.808	2.569	0.082	-0.542	-0.697
F11	3.170	0.901	0.779	-0.014	0.138	-0.011
F12	3.237	-0.842	1.999	0.028	-0.246	0.205
H13	-0.957	1.928	-3.216	-1.135	-0.294	1.313
H14	-2.147	0.786	-0.195	-0.091	0.280	0.059
H15	-2.665	-0.496	-1.239	-0.381	-0.106	-0.315
H16	-0.491	-1.751	-0.746	-0.945	1.156	1.401
H17	-1.664	-1.634	0.578	-1.348	-1.011	1.342
H18	0.099	0.729	2.420	-1.196	-0.772	-0.849
H19	1.669	-1.100	-0.171	0.336	-0.299	-0.512